Computed geometry (isolated molecules, Å, at the energy minimum)

20
C5H11N3O
C 1.1200 -2.0316 0.2790
C -0.5445 -0.4678 -0.2204
H -0.8103 -2.4947 -0.3644
H -0.1659 1.5424 1.5895
H -2.1063 1.5825 0.0719
C -1.4123 1.6163 -0.7744
H -1.2113 -0.4508 0.6570
C 0.7608 0.1931 0.1818
C 0.4628 1.5825 0.6896
H -0.6880 0.2544 -2.1041
H 1.0072 -2.8818 0.9496
H 1.3601 2.1537 0.9135
H -1.8234 2.2415 -1.5598
N -0.0986 -1.8052 -0.5543
N -1.2443 0.2644 -1.2563
N 1.3905 -0.8011 1.0422
H 0.8752 -0.8416 1.9160
H 1.9656 -2.2169 -0.3810
H 1.3765 0.2892 -0.7181
O -0.2138 2.2715 -0.3575

Structure: C1N[C@@H]2NCOC[C@H]2N1

39
C16H16N4O3
C 1.8055 -0.2885 -0.0273
C -1.7482 -0.7777 0.8634
H -1.4432 -1.8276 -2.3410
O 3.1746 2.7165 0.7858
N 1.4703 -1.8488 1.7829
C 2.8325 0.3238 0.6998
C 0.0731 -2.2003 -0.1202
C -3.5910 0.0359 -0.5067
H 1.4315 2.9539 -1.7259
C -1.8735 -1.3168 -1.4885
C 1.3631 0.1957 -1.3861
H -3.5490 -0.5512 -2.5865
C 3.1297 -0.1582 1.9754
H 2.6324 -1.6255 3.4679
H 0.4086 -2.4624 -1.1281
H -0.1123 1.4637 -2.3165
H -1.2701 -0.8273 1.8332
C 1.1716 -1.3944 0.5705
C 2.4264 -1.2307 2.4825
H 4.6629 1.3924 0.5158
O 0.9719 2.5939 -0.9648
H 0.3028 -3.2946 1.4188
H 0.8887 -0.6214 -1.9293
N -4.5492 1.2512 1.7628
H -5.3631 0.9330 -1.3979
N -3.4632 0.5739 1.8414
N -5.2419 1.3798 0.5802
H -0.4047 1.1699 -0.6030
H 2.2814 2.8571 0.4466
C -3.0436 -0.6110 -1.6318
C -4.7787 0.7988 -0.4945
O -0.1752 -3.3925 0.5776
H 3.6122 1.5647 -0.8842
H 3.9075 0.3123 2.5607
C 0.3697 1.3592 -1.3422
C -2.9467 -0.0533 0.7326
C -1.2112 -1.3988 -0.2417
H 2.2224 0.4958 -1.9876
C 3.6258 1.5096 0.2060

Structure: OCCc1c(CO)ccnc1[C@@H](O)c1ccc2cnnnc2c1

26
C11H11F3O
C -0.7236 -1.4274 -1.4222
H 2.5060 0.5856 -0.2096
F -2.5737 -3.4142 -1.9829
H 2.3410 2.3233 1.5095
H -1.8182 -2.2524 1.6764
O 2.4178 2.9410 -1.1403
C 0.7072 -0.4546 0.2750
C 0.3807 -0.6625 -1.0642
C 0.5610 2.5744 0.3426
H 0.1419 -0.8914 2.2996
H 0.9089 1.5703 2.1937
H -0.3146 2.0075 0.0105
H 1.0030 -0.2269 -1.8353
C -1.5154 -1.9959 -0.4325
C -0.1017 -1.0341 1.2546
C -1.2064 -1.7996 0.9100
H 0.1568 3.4463 0.8663
F -3.0300 -3.7156 0.1023
C 1.8788 0.4054 0.6617
H 2.4884 -0.1220 1.3973
C -2.7301 -2.7866 -0.8121
H 0.6025 3.6726 -1.5761
C 1.2475 3.0989 -0.8861
H -0.9619 -1.5882 -2.4637
F -3.8137 -2.0035 -0.9363
C 1.4478 1.7495 1.2618

Structure: O=CCCCc1ccc(C(F)(F)F)cc1

23
C8H12N2S
H -1.8249 0.2753 0.7966
S 0.4705 0.9226 0.5645
H -1.6245 -2.9176 -1.0496
H -0.8367 0.8690 -1.4755
C -0.7685 -0.4436 2.5339
C -0.7737 -1.4992 0.2574
C 3.4464 1.4661 -2.7139
H 0.1569 -2.0444 0.3773
N -1.8591 -1.2052 3.1147
H 2.7849 1.3153 -0.7396
H -1.9624 -2.0937 2.6415
C -1.7396 -1.9807 -0.5244
C 0.1715 1.0893 -1.1498
C 2.5044 1.8367 -1.6565
N 4.1788 1.1754 -3.5594
H -2.7348 -0.7113 3.0048
H -2.6693 -1.4433 -0.6604
C -0.8773 -0.2216 1.0178
H 0.7985 1.6346 -3.0630
H 2.6210 2.9054 -1.4647
H 0.1691 -0.9608 2.7449
C 1.0864 1.5066 -2.0287
H -0.7177 0.5249 3.0321

Structure: C=C[C@@H](CN)S/C=C\CC#N

30
C13H9F3O3S2
C -0.4420 0.8630 -1.1553
H 1.4715 -0.0682 -1.5294
H -0.6379 -0.8868 -2.3861
H 1.4845 2.9723 1.4664
O 2.9756 1.3219 0.1224
F 4.7275 0.4457 1.0162
C -0.4339 2.5739 0.5465
C 1.5858 1.4435 -0.0210
H -3.9567 -1.2499 -1.1524
H -0.6865 -0.3976 2.4330
S 0.4245 -3.2307 0.4545
C 0.9310 2.3922 0.7434
C 3.4173 0.3252 0.9090
H -0.9642 3.3115 1.1316
C -2.8783 -1.1624 -1.0842
C 0.4852 -2.0908 1.7466
C -1.1152 1.8210 -0.4015
C -0.5535 -1.2022 1.7281
C -1.0291 -2.5414 -0.1240
O -2.5509 -0.8366 0.2574
C -1.4116 -1.4833 0.6397
S -2.1183 -2.8186 -1.4557
F 3.1486 -0.8830 0.4097
H 1.3058 -2.1327 2.4417
C 0.9238 0.6726 -0.9626
O -2.5314 -0.1650 -1.9744
H -2.1764 1.9578 -0.5481
C -1.1477 0.0649 -2.2236
F 2.8871 0.3651 2.1339
H -1.1346 0.6186 -3.1616

Structure: FC(F)(F)Oc1cccc(CO[C@@H]2Oc3ccsc3S2)c1